Distorted molecules, computed positions (Å), displacements from the relaxed shape (Å), forces (meV/Å, ±9) and work on the way back, half of force times distance (meV). Atoms in the order of the SMILES, hydrogens last

O=C(O)/C=C/[C@H]1C[C@@H]1c1ccco1

23
positions, displacements, forces, work
O 4.950 0.804 1.894 0.239 0.002 -0.028 -8706 -6 1142 1056
C 3.513 0.790 2.062 0.000 0.000 0.000 6618 234 -531 0
O 2.905 1.424 3.093 0.000 0.000 0.000 1065 -472 -850 0
C 2.582 0.106 1.156 0.000 0.000 0.000 1054 122 50 0
C 1.255 0.110 1.325 0.000 0.000 0.000 -189 56 113 0
C 0.309 -0.561 0.434 0.000 0.000 0.000 104 14 2 0
C -0.951 -1.155 1.019 0.000 0.000 0.000 -25 51 1 0
C -1.050 0.090 0.202 0.000 0.000 0.000 -17 -51 31 0
C -1.641 0.025 -1.136 0.000 0.000 0.000 -17 -1 -66 0
C -2.438 -0.878 -1.766 0.000 0.000 0.000 20 31 20 0
C -2.644 -0.378 -3.093 0.000 0.000 0.000 4 4 7 0
C -1.960 0.788 -3.164 0.000 0.000 0.000 6 -15 36 0
O -1.338 1.051 -1.983 0.000 0.000 0.000 -7 -14 0 0
H 3.618 1.828 3.602 0.000 0.000 0.000 98 40 49 0
H 3.053 -0.406 0.329 0.000 0.000 0.000 -6 6 4 0
H 0.838 0.641 2.174 0.000 0.000 0.000 -14 -4 -6 0
H 0.729 -1.072 -0.420 0.000 0.000 0.000 11 -5 2 0
H -1.091 -1.068 2.085 0.000 0.000 0.000 -1 -3 -7 0
H -1.302 -2.075 0.579 0.000 0.000 0.000 7 -7 1 0
H -1.211 1.017 0.736 0.000 0.000 0.000 -3 21 16 0
H -2.841 -1.777 -1.336 0.000 0.000 0.000 -1 -7 -1 0
H -3.226 -0.824 -3.879 0.000 0.000 0.000 -2 -5 -5 0
H -1.822 1.517 -3.940 0.000 0.000 0.000 1 10 -7 0

Sum of the work: 1056 meV. Energy above the relaxed shape: 1385 meV

O/C(=C/[C@H]1CO1)Cc1ccncc1

24
positions, displacements, forces, work
O 0.613 0.496 -2.440 0.015 0.026 0.000 -570 -2188 -925 33
C -0.405 0.142 -1.559 0.011 -0.012 0.019 -50 -162 -603 5
C -1.210 -0.929 -1.737 -0.035 0.007 0.000 2058 467 -687 34
C -2.248 -1.409 -0.855 0.036 -0.030 0.005 -2571 986 -231 62
C -2.068 -2.403 0.167 0.013 0.003 -0.001 -1194 -746 686 9
O -2.278 -1.044 0.555 -0.025 -0.012 0.029 580 -61 -589 15
C -0.491 1.159 -0.475 0.021 -0.021 0.016 -1773 1324 -911 40
C 0.628 1.112 0.448 -0.027 0.028 -0.013 1741 -1090 1418 48
C 1.879 1.662 0.152 -0.009 0.006 -0.008 -151 -258 1294 5
C 2.924 1.525 1.098 -0.012 0.011 0.038 840 681 -1629 32
N 2.834 0.847 2.226 -0.006 -0.011 0.006 -312 122 192 -1
C 1.626 0.310 2.486 -0.026 -0.008 -0.015 690 -342 338 10
C 0.540 0.354 1.642 -0.004 -0.044 -0.024 71 1013 -236 20
H 0.697 -0.266 -3.100 0.004 -0.032 -0.013 -75 1669 1305 35
H -0.997 -1.575 -2.603 -0.003 -0.007 -0.003 -224 302 311 1
H -3.276 -1.295 -1.307 0.003 0.020 -0.018 1012 -433 555 8
H -1.105 -2.819 0.338 -0.025 -0.031 0.014 752 -61 183 7
H -2.907 -3.046 0.445 -0.006 0.008 -0.003 290 69 -220 0
H -0.482 2.160 -0.968 0.030 -0.001 0.001 -84 -636 134 1
H -1.454 1.080 0.054 -0.010 0.027 0.005 492 -120 -222 5
H 2.028 2.216 -0.749 -0.006 0.020 0.015 117 231 -370 1
H 3.923 1.984 0.834 0.020 0.035 -0.006 -1192 -589 509 24
H 1.581 -0.217 3.432 -0.001 -0.010 -0.013 -182 -24 -73 -1
H -0.383 -0.084 1.977 0.008 -0.016 0.033 -265 -153 -229 4

Sum of the work: 397 meV. Energy above the relaxed shape: 400 meV

C/N=C/Cc1ccc(C#N)cc1

22
positions, displacements, forces, work
C -2.128 3.268 -0.795 -0.021 0.014 0.043 1082 -190 -738 29
N -1.805 1.911 -1.285 -0.008 -0.004 0.018 -1073 910 142 -4
C -0.603 1.552 -1.244 -0.018 0.001 0.004 403 494 595 2
C -0.179 0.206 -1.650 -0.022 0.026 0.030 1197 -581 -1405 42
C 0.315 -0.622 -0.520 -0.021 0.003 -0.016 461 -78 733 11
C 1.661 -0.997 -0.404 -0.002 0.040 0.007 -233 -268 -544 7
C 2.114 -1.753 0.649 0.007 0.013 -0.037 -1140 -564 2059 46
C 1.200 -2.095 1.715 -0.013 -0.007 0.009 942 513 -938 12
C 1.682 -2.856 2.863 0.017 -0.017 0.022 -1098 1508 -2170 46
N 2.036 -3.441 3.779 0.001 0.003 0.022 621 -961 1434 -15
C -0.125 -1.636 1.621 -0.005 0.042 -0.004 -91 -1466 1380 33
C -0.565 -0.968 0.499 -0.016 -0.018 -0.028 692 280 32 9
H -1.218 3.787 -0.403 0.010 -0.010 0.070 -675 -184 -334 14
H -2.602 3.842 -1.605 -0.040 0.028 0.048 383 -171 191 5
H -2.861 3.201 -0.022 -0.018 0.013 0.017 -421 -188 617 -8
H 0.186 2.197 -0.832 -0.013 -0.015 0.023 -37 60 -55 1
H 0.647 0.288 -2.389 0.008 0.025 0.033 -393 78 334 -5
H -0.971 -0.315 -2.157 0.042 -0.008 -0.012 -572 -58 -162 11
H 2.353 -0.795 -1.205 -0.004 -0.004 -0.002 41 296 -136 1
H 3.138 -2.065 0.752 0.002 0.020 -0.002 168 -39 -193 0
H -0.826 -1.927 2.437 -0.019 0.006 0.018 574 444 -788 11
H -1.569 -0.634 0.442 0.010 -0.008 -0.021 -828 165 -58 4

Sum of the work: 252 meV. Energy above the relaxed shape: 257 meV

C=C(C#CC)/C=C/CN

20
positions, displacements, forces, work
C 1.227 1.948 -1.437 0.016 0.004 0.009 -200 630 889 -4
C 0.614 0.909 -0.829 -0.006 0.020 0.025 167 44 -559 7
C 0.420 -0.311 -1.553 0.003 0.021 0.022 -483 -3052 -1754 52
C 0.251 -1.380 -2.174 0.017 -0.007 -0.013 474 3104 1927 19
C 0.038 -2.629 -2.884 0.010 -0.007 0.002 -1287 -89 820 5
C 0.146 0.989 0.546 -0.023 0.028 0.008 -288 -1307 136 14
C -0.439 -0.043 1.195 -0.013 -0.004 0.000 726 1793 155 8
C -0.892 0.021 2.623 0.006 0.009 0.003 -892 -257 -145 4
N -0.701 1.267 3.358 -0.008 0.020 -0.001 1326 -1129 538 17
H 1.565 1.895 -2.455 0.021 -0.003 0.017 74 17 -87 0
H 1.350 2.884 -0.861 -0.012 0.021 0.036 31 -579 -546 16
H -0.450 -2.447 -3.820 0.006 -0.011 0.023 -359 133 -530 8
H -0.614 -3.313 -2.295 -0.014 -0.011 0.019 525 431 -368 10
H 0.951 -3.108 -3.102 -0.028 0.009 -0.026 1091 -632 -97 17
H 0.353 1.903 1.048 0.005 -0.005 0.012 19 652 353 -1
H -0.577 -0.948 0.667 0.016 0.027 -0.003 -223 -888 -411 13
H -1.983 -0.198 2.604 -0.018 0.025 -0.038 549 112 200 7
H -0.444 -0.823 3.160 -0.031 -0.027 -0.013 -7 288 107 4
H -1.156 2.012 2.901 0.002 -0.004 0.006 -561 897 -584 4
H 0.298 1.506 3.409 0.008 0.028 0.014 -683 -167 -49 5

Sum of the work: 208 meV. Energy above the relaxed shape: 207 meV

CC(=O)/C(Cc1ccc([N+](=O)[O-])cc1)=N\O

26
positions, displacements, forces, work
C -1.200 -3.087 0.100 0.000 0.000 0.000 12 -14 16 0
C -1.600 -1.733 0.605 0.000 0.000 0.000 3 -10 -18 0
O -2.558 -1.140 0.154 0.000 0.000 0.000 -7 13 0 0
C -0.790 -1.017 1.665 0.000 0.000 0.000 14 -59 13 0
C -0.833 0.486 1.627 0.000 0.000 0.000 30 37 48 0
C -0.107 1.023 0.418 0.000 0.000 0.000 1616 -240 874 0
C 1.286 1.106 0.429 0.000 0.000 0.000 -1917 -371 677 0
C 1.979 1.578 -0.675 0.000 0.000 0.000 6834 -2135 6756 0
C 1.669 1.981 -1.780 0.415 0.022 0.014 -16827 890 -5279 3519
N 1.978 2.458 -2.970 0.000 0.000 0.000 3543 1167 -2473 0
O 3.197 2.517 -2.901 0.000 0.000 0.000 3060 922 -1834 0
O 1.319 2.780 -3.947 0.000 0.000 0.000 -399 -357 891 0
C -0.128 1.885 -1.842 0.000 0.000 0.000 2642 -332 1321 0
C -0.805 1.412 -0.725 0.000 0.000 0.000 432 842 -2128 0
N -0.095 -1.537 2.606 0.000 0.000 0.000 -27 42 -17 0
O -0.111 -2.932 2.609 0.000 0.000 0.000 4 -1 -3 0
H -0.118 -3.178 0.036 0.000 0.000 0.000 -11 1 -1 0
H -1.543 -3.847 0.800 0.000 0.000 0.000 5 2 -7 0
H -1.666 -3.240 -0.869 0.000 0.000 0.000 -1 6 2 0
H -0.371 0.857 2.540 0.000 0.000 0.000 0 -18 -22 0
H -1.875 0.802 1.604 0.000 0.000 0.000 0 7 -15 0
H 1.832 0.800 1.313 0.000 0.000 0.000 36 51 -120 0
H 3.055 1.656 -0.683 0.000 0.000 0.000 942 -475 1394 0
H -0.649 2.192 -2.735 0.000 0.000 0.000 95 33 -70 0
H -1.882 1.333 -0.742 0.000 0.000 0.000 -75 -1 -8 0
H 0.430 -3.136 3.376 0.000 0.000 0.000 0 -2 -1 0

Sum of the work: 3519 meV. Energy above the relaxed shape: 4313 meV